A distorted molecule: calculated positions (Å) and forces (eV/Å, ±0.009); atoms in the order of the SMILES, hydrogens last

Nc1ccc(N)[nH]1

Energy above the relaxed shape: 0.45 eV

atom  x (Å)  y (Å)  z (Å)  Fx (eV/Å)  Fy (eV/Å)  Fz (eV/Å)
N1    0.28   1.32   2.15   -0.41      -1.73      -1.88
C2    0.36   0.56   0.87   -2.64      2.23       3.60
C3    1.37   0.23   0.08   1.99       -0.72      -1.35
C4    0.85   -0.49  -1.02  -3.13      0.21       1.07
C5    -0.55  -0.56  -0.86  1.92       2.04       2.68
N6    -1.63  -1.07  -1.55  -0.76      -2.50      -1.07
N7    -0.83  0.13   0.36   1.61       -1.24      -2.28
H8    0.89   0.89   2.81   0.40       0.05       0.42
H9    0.50   2.28   2.01   0.34       0.53       -0.07
H10   2.41   0.43   0.27   0.12       0.09       0.02
H11   1.31   -0.95  -1.82  1.24       -0.71      -1.45
H12   -1.59  -0.84  -2.54  -0.05      0.00       0.17
H13   -1.62  -2.12  -1.49  -0.20      1.62       -0.13
H14   -1.73  0.26   0.76   -0.44      0.12       0.28